Conformers (calculated, isolated molecules, atoms numbered as in the SMILES, hydrogens last, ±0.1 kcal/mol):

**FC(F)(F)O[C@@H]1CCSCC[C@H]1C#C[C@@H]1SCCC[C@@H]1S**

conformer: shape | energy above the lowest (kcal/mol)
1: F1-C2-O5-C6 -178°; C2-O5-C6-C7 -131°; C19-C20-S21-H40 174°; C14 on C15 axial; S21 on C20 equatorial | 0.00
2: F1-C2-O5-C6 63°; C2-O5-C6-C7 -132°; C19-C20-S21-H40 -64°; C14 on C15 axial; S21 on C20 equatorial | 1.26
3: F1-C2-O5-C6 -64°; C2-O5-C6-C7 -99°; C19-C20-S21-H40 -79°; C14 on C15 equatorial; S21 on C20 axial | 2.93
4: F1-C2-O5-C6 57°; C2-O5-C6-C7 -100°; C19-C20-S21-H40 -82°; C14 on C15 equatorial; S21 on C20 axial | 3.20

**O/C(=C/C1CCC1)Cc1ccc(Cl)cc1**

1: H16-O1-C2-C3 4°; C2-C3-C4-C5 119°; O1-C2-C8-C9 77°; C2-C8-C9-C10 84° | 0.00
2: H16-O1-C2-C3 3°; C2-C3-C4-C5 117°; O1-C2-C8-C9 77°; C2-C8-C9-C10 94° | 0.01
3: H16-O1-C2-C3 -3°; C2-C3-C4-C5 133°; O1-C2-C8-C9 -77°; C2-C8-C9-C10 123° | 0.01
4: H16-O1-C2-C3 4°; C2-C3-C4-C5 113°; O1-C2-C8-C9 87°; C2-C8-C9-C10 106° | 0.12
5: H16-O1-C2-C3 1°; C2-C3-C4-C5 149°; O1-C2-C8-C9 -110°; C2-C8-C9-C10 -132° | 0.33

**C=C[C@@H](OC/C=C/S)N(C)C**

1: C1-C2-C3-O4 136°; C2-C3-O4-C5 -175°; C3-O4-C5-C6 64°; O4-C5-C6-C7 -115°; C6-C7-S8-H20 1° | 0.00
2: C1-C2-C3-O4 -4°; C2-C3-O4-C5 -87°; C3-O4-C5-C6 173°; O4-C5-C6-C7 116°; C6-C7-S8-H20 -1° | 1.03
3: C1-C2-C3-O4 137°; C2-C3-O4-C5 -169°; C3-O4-C5-C6 177°; O4-C5-C6-C7 123°; C6-C7-S8-H20 1° | 1.07
4: C1-C2-C3-O4 137°; C2-C3-O4-C5 -169°; C3-O4-C5-C6 177°; O4-C5-C6-C7 123°; C6-C7-S8-H20 -180° | 1.47
5: C1-C2-C3-O4 3°; C2-C3-O4-C5 -168°; C3-O4-C5-C6 -177°; O4-C5-C6-C7 1°; C6-C7-S8-H20 -174° | 1.84